Computed conformers (isolated molecules, atoms numbered as in the SMILES, hydrogens last, from a machine-learned potential, ±0.4 kJ/mol):

CC(C)(C)CN(CF)c1ccnc2ncnnc12

{"conformer": "1", "shape": "C1-C2-C5-N6 64°; C2-C5-N6-C7 100°; C5-N6-C7-F8 -91°; C5-N6-C9-C10 147°", "relative_energy_kj_per_mol": 0.00}
{"conformer": "2", "shape": "C1-C2-C5-N6 61°; C2-C5-N6-C7 112°; C5-N6-C7-F8 68°; C5-N6-C9-C10 -17°", "relative_energy_kj_per_mol": 1.44}
{"conformer": "3", "shape": "C1-C2-C5-N6 -60°; C2-C5-N6-C7 111°; C5-N6-C7-F8 68°; C5-N6-C9-C10 -21°", "relative_energy_kj_per_mol": 1.48}
{"conformer": "4", "shape": "C1-C2-C5-N6 -68°; C2-C5-N6-C7 86°; C5-N6-C7-F8 91°; C5-N6-C9-C10 -159°", "relative_energy_kj_per_mol": 6.50}
{"conformer": "5", "shape": "C1-C2-C5-N6 -52°; C2-C5-N6-C7 -81°; C5-N6-C7-F8 106°; C5-N6-C9-C10 -4°", "relative_energy_kj_per_mol": 10.37}

CC(C)(C)[C@@H]1C[C@@H]2C[C@@H]2[C@@H](C#C[C@H]2CCCNC2)C1

{"conformer": "1", "shape": "C1-C2-C5-C6 -47°", "relative_energy_kj_per_mol": 0.00}
{"conformer": "2", "shape": "C1-C2-C5-C6 60°", "relative_energy_kj_per_mol": 12.47}
{"conformer": "3", "shape": "C1-C2-C5-C6 73°", "relative_energy_kj_per_mol": 25.08}
{"conformer": "4", "shape": "C1-C2-C5-C6 74°", "relative_energy_kj_per_mol": 27.89}

CC(C)(C)[C@@H]1C[C@@H]2C[C@@H]2[C@H](C#C[C@@H]2CCCNC2)C1

{"conformer": "1", "shape": "C1-C2-C5-C6 -166°", "relative_energy_kj_per_mol": 0.00}
{"conformer": "2", "shape": "C1-C2-C5-C6 -48°", "relative_energy_kj_per_mol": 24.28}
{"conformer": "3", "shape": "C1-C2-C5-C6 -48°", "relative_energy_kj_per_mol": 24.97}
{"conformer": "4", "shape": "C1-C2-C5-C6 -165°", "relative_energy_kj_per_mol": 29.22}
{"conformer": "5", "shape": "C1-C2-C5-C6 74°", "relative_energy_kj_per_mol": 29.32}

N[C@@](O)(CCF)c1ccncc1

{"conformer": "1", "shape": "H13-N1-C2-O3 -54°; N1-C2-O3-H15 155°; N1-C2-C4-C5 174°; C2-C4-C5-F6 62°; N1-C2-C7-C8 131°", "relative_energy_kj_per_mol": 0.00}
{"conformer": "2", "shape": "H13-N1-C2-O3 -54°; N1-C2-O3-H15 75°; N1-C2-C4-C5 -49°; C2-C4-C5-F6 -54°; N1-C2-C7-C8 140°", "relative_energy_kj_per_mol": 1.28}
{"conformer": "3", "shape": "H13-N1-C2-O3 78°; N1-C2-O3-H15 34°; N1-C2-C4-C5 74°; C2-C4-C5-F6 -61°; N1-C2-C7-C8 146°", "relative_energy_kj_per_mol": 4.66}
{"conformer": "4", "shape": "H13-N1-C2-O3 54°; N1-C2-O3-H15 45°; N1-C2-C4-C5 -80°; C2-C4-C5-F6 55°; N1-C2-C7-C8 141°", "relative_energy_kj_per_mol": 5.77}
{"conformer": "5", "shape": "H13-N1-C2-O3 55°; N1-C2-O3-H15 71°; N1-C2-C4-C5 -52°; C2-C4-C5-F6 -62°; N1-C2-C7-C8 125°", "relative_energy_kj_per_mol": 8.33}

C[Si](C)(C)N1CSCCCC[C@@H]1NCc1cccc(C(N)=O)c1

{"conformer": "1", "shape": "C1-Si2-N5-C6 152°; C11-C12-N13-C14 158°; C12-N13-C14-C15 173°; N13-C14-C15-C16 156°; C18-C19-C20-N21 163°", "relative_energy_kj_per_mol": 0.00}
{"conformer": "2", "shape": "C1-Si2-N5-C6 -20°; C11-C12-N13-C14 163°; C12-N13-C14-C15 -171°; N13-C14-C15-C16 -49°; C18-C19-C20-N21 162°", "relative_energy_kj_per_mol": 12.84}
{"conformer": "3", "shape": "C1-Si2-N5-C6 38°; C11-C12-N13-C14 144°; C12-N13-C14-C15 92°; N13-C14-C15-C16 85°; C18-C19-C20-N21 163°", "relative_energy_kj_per_mol": 14.35}
{"conformer": "4", "shape": "C1-Si2-N5-C6 18°; C11-C12-N13-C14 160°; C12-N13-C14-C15 175°; N13-C14-C15-C16 127°; C18-C19-C20-N21 -163°", "relative_energy_kj_per_mol": 16.02}
{"conformer": "5", "shape": "C1-Si2-N5-C6 41°; C11-C12-N13-C14 68°; C12-N13-C14-C15 62°; N13-C14-C15-C16 55°; C18-C19-C20-N21 -161°", "relative_energy_kj_per_mol": 23.05}